A distorted molecule: calculated positions (nm), relaxed positions (nm), forces (kJ/mol/nm, ±9) and work on the way back, half of force times distance (kJ/mol); atoms in the order of the SMILES, hydrogens last

# CSCCCC(=O)N=[N+]=[N-]

atom x y z x0 y0 z0 Fx Fy Fz work
C1 0.1622 -0.1418 0.1085 0.1621 -0.1371 0.1060 -2066 1059 -1095 4.0
S2 0.1255 0.0384 0.1344 0.1249 0.0371 0.1325 -102 -769 -121 0.6
C3 0.1493 0.0990 -0.0346 0.1514 0.1005 -0.0344 -107 -1048 558 -0.8
C4 0.0555 0.0520 -0.1419 0.0505 0.0542 -0.1389 -1634 1035 560 6.1
C5 -0.0884 0.0868 -0.1013 -0.0932 0.0882 -0.1017 -1394 376 -1023 3.8
C6 -0.1545 -0.0157 -0.0129 -0.1548 -0.0126 -0.0085 -12 1849 1794 6.8
O7 -0.1302 -0.1316 -0.0117 -0.1374 -0.1319 -0.0150 3 -1805 -429 1.0
N8 -0.2429 0.0474 0.0843 -0.2442 0.0486 0.0838 -690 -315 138 0.2
N9 -0.3039 -0.0354 0.1604 -0.2968 -0.0353 0.1600 3912 3917 -4811 15.0
N10 -0.3531 -0.1068 0.2249 -0.3480 -0.1034 0.2331 -2775 -3523 3569 1.6
H11 0.1580 -0.1891 0.2031 0.1597 -0.1847 0.2037 1 -341 936 -0.5
H12 0.0781 -0.1852 0.0434 0.0875 -0.1837 0.0421 1606 499 699 7.5
H13 0.2618 -0.1423 0.0709 0.2617 -0.1484 0.0636 524 -513 -592 3.7
H14 0.2452 0.0740 -0.0661 0.2529 0.0754 -0.0655 1913 -622 -282 6.8
H15 0.1552 0.2033 -0.0208 0.1465 0.2090 -0.0237 -501 1375 -105 6.3
H16 0.0749 0.1067 -0.2342 0.0755 0.1025 -0.2335 244 -198 -14 0.5
H17 0.0578 -0.0543 -0.1598 0.0586 -0.0533 -0.1550 357 -293 -61 -0.2
H18 -0.1528 0.0832 -0.1928 -0.1560 0.0874 -0.1911 396 145 446 0.1
H19 -0.1030 0.1894 -0.0599 -0.1010 0.1875 -0.0575 324 -829 -168 0.9

Sum of the work: 63.3 kJ/mol. Energy above the relaxed shape: 64.6 kJ/mol